Calculated geometry (gas phase, Å, at the energy minimum):

18
C7H8FNO
C -1.06 -1.36 1.72
H -2.77 -2.16 2.69
H -0.28 -1.15 2.45
C -0.34 0.46 0.53
H 2.75 1.91 -4.34
O -0.19 1.27 1.42
C 1.25 1.74 -0.93
H 0.80 -0.38 -1.04
H -2.42 -2.88 1.09
H -0.51 0.64 -1.56
H 0.72 2.66 -0.70
H 2.04 1.64 -0.18
F -1.28 -3.50 2.64
C -1.98 -2.49 2.01
C 1.85 1.82 -2.26
C 0.29 0.56 -0.83
N -1.21 -0.65 0.67
C 2.32 1.86 -3.37

Structure: C#CCCC(=O)/N=C/CF

23
C8H12NOP
H -2.35 -0.19 0.01
H 4.42 -0.51 2.45
C 3.60 0.04 1.99
H 3.26 -2.88 1.02
N 0.30 -0.24 0.10
H 3.90 0.34 0.99
C -2.75 1.36 -1.47
H 2.80 -1.71 -0.24
H 1.59 -2.79 0.46
C 2.48 -2.21 0.67
P 2.10 -1.01 2.00
C -4.07 0.85 -1.85
O -0.13 1.89 -0.70
H -6.10 0.02 -2.42
H -1.74 -0.56 -1.58
C -0.52 0.76 -0.49
H -2.26 1.79 -2.34
C -1.88 0.26 -0.87
H 0.92 1.15 1.49
H 3.43 0.94 2.59
C -5.15 0.40 -2.15
H -2.86 2.17 -0.75
C 1.01 0.13 1.10

Structure: C#CCCC(=O)/N=C/P(C)C